Computed geometry and vibrations (gas phase, Å, at the energy minimum):

CC(=O)c1cc2n[nH]nc2cc1[Si](C)(C)C, C11H15N3OSi

31
CC(=O)c1cc2n[nH]nc2cc1[Si](C)(C)C C11H15N3OSi
C -2.1081 -0.8510 2.7805
H 2.2742 -0.6304 2.2353
Si 1.6646 -0.7978 -0.1864
H 2.2050 -0.5365 -2.6292
H 1.0254 -3.1152 0.5132
H 2.4078 -3.0982 -0.5903
H -3.2747 3.7856 -2.6590
H 0.7239 1.1232 -2.1334
H -3.0301 -1.1656 2.2929
C -1.0687 0.1316 0.6163
C -0.0669 1.0379 -1.4034
H 0.7843 -2.8591 -1.2199
N -1.5638 2.7088 -2.5227
C 1.4390 -2.6434 -0.3733
N -2.7610 3.1027 -2.1282
H -2.2863 0.1233 3.2342
C -2.2123 0.8859 0.4716
C 2.6865 -0.2894 -1.6816
C -2.2929 1.7450 -0.6393
H 2.7942 0.7931 1.3218
C 0.0379 0.1896 -0.3210
H -3.0276 0.8319 1.1766
C -1.2341 1.8184 -1.5641
C -0.9721 -0.7797 1.7903
H 3.6302 -0.8383 -1.6470
H 3.6956 -0.7106 1.1879
O 0.0214 -1.4632 1.9529
N -3.2727 2.5880 -1.0272
H -1.8422 -1.5669 3.5511
H 2.9317 0.7737 -1.6894
C 2.6916 -0.2933 1.2907

Frequencies (harmonic, cm-1): 25, 57, 77, 90, 100, 136, 139, 161, 177, 184, 215, 234, 246, 253, 268, 300, 340, 353, 358, 407, 440, 508, 561, 617, 638, 643, 670, 684, 691, 696, 714, 724, 757, 773, 786, 793, 838, 867, 868, 870, 895, 915, 962, 997, 1024, 1048, 1097, 1180, 1213, 1250, 1272, 1285, 1286, 1290, 1294, 1338, 1394, 1408, 1457, 1464, 1468, 1469, 1472, 1479, 1480, 1486, 1491, 1491, 1509, 1580, 1657, 1738, 3021, 3028, 3029, 3050, 3097, 3098, 3101, 3108, 3123, 3150, 3152, 3166, 3216, 3220, 3652
Zero-point energy: 154.2 kcal/mol
Entropy at 298.15 K (vibrations below 60 cm^-1 counted as 60): 546.0 J/(mol K)
Rotational constants (GHz): 0.728, 0.362, 0.263

CC(=O)c1cc2ncncc2c(CC(O)O)c1C=O, C13H12N2O4

31
CC(=O)c1cc2ncncc2c(CC(O)O)c1C=O C13H12N2O4
O -3.3399 -0.8089 1.1503
O -0.6450 0.2342 -3.0882
C 2.7286 0.3821 -0.3933
C 0.4013 1.1114 -2.8355
C -1.0016 -0.6329 1.2563
C 3.6447 -1.1104 1.0480
H 1.2134 2.3784 -1.3200
H 1.3128 0.5167 -2.9470
H 0.2949 1.8248 -4.6141
H 4.5473 -1.5857 1.4072
H -1.8374 -1.4919 3.8176
H -1.9299 -2.9261 2.8020
C -2.3841 -1.9547 2.9974
C -2.2321 1.0476 -0.1630
H -2.8308 1.4436 0.6653
C 0.2397 0.7289 -0.3513
H -1.4489 0.5877 -2.6752
O 0.4200 2.1942 -3.7365
C -2.3289 -1.1021 1.7591
C 1.3941 -0.8564 1.1486
C 1.4358 0.1040 0.1194
N 3.8158 -0.2046 0.0506
H -0.5296 2.4126 -1.4492
H -3.4240 -2.0973 3.2717
C 0.3328 1.7513 -1.4488
C 0.1511 -1.2165 1.7127
H 0.1492 -1.9758 2.4804
O -2.5694 1.2545 -1.3098
C -0.9626 0.3552 0.2220
H 2.8645 1.1018 -1.1902
N 2.5185 -1.4657 1.6137

Frequencies (harmonic, cm-1): 45, 54, 68, 76, 91, 130, 153, 168, 184, 204, 246, 271, 284, 313, 328, 343, 365, 403, 407, 429, 477, 486, 519, 560, 574, 592, 619, 629, 649, 662, 670, 731, 762, 809, 857, 901, 914, 923, 949, 952, 989, 1012, 1021, 1032, 1049, 1076, 1096, 1121, 1137, 1193, 1200, 1223, 1250, 1271, 1308, 1334, 1362, 1373, 1390, 1398, 1407, 1425, 1429, 1448, 1464, 1478, 1488, 1494, 1502, 1516, 1608, 1616, 1652, 1737, 1738, 3022, 3026, 3051, 3084, 3124, 3140, 3169, 3182, 3196, 3217, 3641, 3833
Zero-point energy: 149.1 kcal/mol
Entropy at 298.15 K (vibrations below 60 cm^-1 counted as 60): 543.2 J/(mol K)
Rotational constants (GHz): 0.423, 0.388, 0.214

CC(=O)c1cc2nn[nH]c2cc1S(C)(=O)=O, C9H9N3O3S

25
CC(=O)c1cc2nn[nH]c2cc1S(C)(=O)=O C9H9N3O3S
O -2.6828 0.2288 0.5434
C -1.6111 2.6032 0.5799
C 1.1391 -0.9831 -1.0834
H -1.0832 -2.0391 -2.5691
H -1.5414 2.5818 -0.5036
S -1.6209 0.9491 1.1847
O -1.2860 1.0587 -2.1389
C -1.0676 -0.0640 -1.7395
H 0.7620 0.4726 2.5581
N 3.2268 -0.9132 1.7258
H -0.7755 3.1303 1.0317
C 2.0542 -0.5742 1.1329
O -1.5476 1.0060 2.6155
H 3.5598 -0.7328 2.6554
H -2.3758 -1.6844 -1.4300
C 0.0052 -0.2941 -0.7021
C 0.9054 0.0999 1.5544
H -2.4423 -0.9922 -3.0724
H 1.2396 -1.4024 -2.0748
N 4.0120 -1.6044 0.8701
H -2.5554 3.0341 0.9069
N 3.3974 -1.7309 -0.2575
C -0.0969 0.2319 0.6145
C 2.1746 -1.1092 -0.1502
C -1.7895 -1.2723 -2.2519

Frequencies (harmonic, cm-1): 61, 77, 86, 109, 136, 159, 168, 205, 209, 241, 256, 307, 320, 351, 376, 417, 450, 476, 499, 518, 536, 569, 631, 680, 692, 719, 755, 777, 791, 829, 904, 906, 968, 983, 991, 1008, 1028, 1043, 1050, 1106, 1178, 1210, 1244, 1272, 1289, 1336, 1355, 1370, 1386, 1394, 1399, 1454, 1467, 1473, 1480, 1487, 1501, 1625, 1666, 1761, 3047, 3059, 3121, 3165, 3166, 3184, 3201, 3214, 3673
Zero-point energy: 113.7 kcal/mol
Entropy at 298.15 K (vibrations below 60 cm^-1 counted as 60): 498.2 J/(mol K)
Rotational constants (GHz): 0.821, 0.380, 0.288

CC(=O)c1cc[nH]c1C(C)(C)CC(=O)c1nccc2nnoc12, C16H16N4O3

39
CC(=O)c1cc[nH]c1C(C)(C)CC(=O)c1nccc2nnoc12 C16H16N4O3
C 3.6012 -0.7328 -2.9639
H -0.4772 -1.3703 -0.1328
C -1.0902 0.8734 1.4028
H -0.0973 0.1027 3.8892
H -1.1870 4.0973 1.9022
H 3.6578 -2.4457 -4.2936
C -1.6493 -1.3929 2.2635
C 1.3291 -0.2912 0.0517
C -0.5122 -0.4587 1.8288
N 4.5526 1.1823 -2.6957
C -2.0021 1.2492 0.4082
C -2.6844 0.4141 -0.5804
C 2.2258 -2.6044 -2.6799
H -3.1214 1.8638 -2.1052
C 2.0106 -0.8626 -1.1564
C -3.6468 1.1152 -1.5122
H -1.2348 -2.3508 2.5826
N 4.5446 0.1765 -3.4278
N -0.7411 2.0135 2.0507
C 3.0168 -0.1650 -1.8448
C 0.4343 -0.2945 3.0228
H -2.3426 -1.5689 1.4462
C 0.2294 -1.1170 0.6584
C -1.3658 3.1110 1.5148
O 1.6871 0.7937 0.4620
H -2.1900 -0.9575 3.1041
H -4.4238 1.6292 -0.9473
O -2.5079 -0.7916 -0.6885
H 1.8639 -3.5832 -2.9604
H 1.2844 0.3451 2.7923
O 3.5704 1.0289 -1.6296
N 1.6474 -2.0630 -1.5923
H 0.8197 -1.2745 3.3033
C 3.2174 -1.9857 -3.4229
H -0.0323 2.0504 2.7593
H -2.7913 3.2866 -0.1173
H -4.0949 0.3774 -2.1696
C -2.1614 2.6700 0.4990
H 0.6612 -2.0701 0.9784

Frequencies (harmonic, cm-1): 15, 19, 38, 57, 86, 100, 121, 153, 160, 171, 185, 202, 221, 228, 243, 257, 276, 298, 326, 334, 347, 369, 388, 444, 451, 470, 476, 521, 570, 573, 585, 591, 608, 622, 631, 646, 650, 658, 676, 709, 748, 778, 798, 849, 865, 866, 878, 912, 916, 942, 954, 959, 982, 988, 1004, 1040, 1045, 1047, 1075, 1109, 1129, 1136, 1159, 1184, 1210, 1238, 1244, 1276, 1287, 1304, 1319, 1320, 1340, 1386, 1390, 1395, 1416, 1428, 1433, 1449, 1478, 1481, 1488, 1491, 1494, 1497, 1509, 1512, 1521, 1540, 1592, 1624, 1647, 1711, 1750, 3031, 3033, 3039, 3047, 3098, 3101, 3106, 3119, 3127, 3153, 3163, 3198, 3229, 3257, 3280, 3678
Zero-point energy: 190.5 kcal/mol
Entropy at 298.15 K (vibrations below 60 cm^-1 counted as 60): 610.4 J/(mol K)
Rotational constants (GHz): 0.437, 0.162, 0.158

CC(=O)c1ccc(B(O)O)c(C(=O)O)c1, C9H9BO5

24
CC(=O)c1ccc(B(O)O)c(C(=O)O)c1 C9H9BO5
C 0.9039 -0.0177 0.8636
C -0.2883 -2.1093 1.5561
O -3.5004 -1.4407 0.1091
H 1.6419 -0.1623 1.6387
H 2.3597 2.8965 -1.7261
O -2.2958 -2.7626 -1.4050
O 0.6338 -2.2022 2.5258
O -1.1565 -2.9361 1.3993
C 0.0601 1.2771 -0.9775
C 2.1562 2.0318 0.2296
C 1.0130 1.0886 0.0225
H -1.4262 -2.9228 -1.7703
H -4.1765 -2.0911 -0.0945
H 1.4000 3.8575 -0.6079
B -2.3245 -1.7414 -0.4985
H 0.4331 -3.0110 3.0127
C -0.1432 -0.9140 0.6942
C -1.1137 -0.7381 -0.3040
H 3.1655 3.7842 -0.4125
H 0.1274 2.1292 -1.6390
C -0.9885 0.3757 -1.1347
C 2.2807 3.2205 -0.6885
O 2.9595 1.8371 1.1182
H -1.7212 0.5509 -1.9114

Frequencies (harmonic, cm-1): 39, 45, 60, 107, 126, 133, 146, 176, 183, 250, 268, 336, 348, 404, 423, 474, 488, 504, 523, 566, 575, 593, 628, 642, 657, 680, 731, 739, 812, 856, 868, 962, 986, 992, 1005, 1034, 1048, 1072, 1111, 1140, 1175, 1208, 1270, 1304, 1321, 1374, 1392, 1398, 1422, 1450, 1478, 1488, 1534, 1601, 1653, 1750, 1785, 3047, 3118, 3168, 3178, 3202, 3221, 3777, 3852, 3897
Zero-point energy: 111.2 kcal/mol
Entropy at 298.15 K (vibrations below 60 cm^-1 counted as 60): 499.9 J/(mol K)
Rotational constants (GHz): 1.052, 0.380, 0.296

CC(=O)c1ccc(C#Cc2ncc[nH]2)[nH]1, C11H9N3O

24
CC(=O)c1ccc(C#Cc2ncc[nH]2)[nH]1 C11H9N3O
C 3.5314 1.3647 1.0811
H 4.9017 2.2379 -0.3100
H -6.1755 -2.0573 -0.9558
C 4.9246 1.5746 0.5543
C -2.0064 -0.5748 -0.0289
H -6.1517 -1.1183 1.6335
H 5.5394 2.0090 1.3357
C 2.6231 0.3279 -1.1352
C -3.3758 -0.8908 0.1435
H 3.4999 0.3545 -1.7587
H 1.0443 -0.5736 -2.4312
C -5.3881 -1.6283 -0.3652
N 1.2730 0.5659 0.6132
N -4.0957 -0.6971 1.2318
H 0.9617 0.8044 1.5401
N -4.1199 -1.4545 -0.8523
C -0.8374 -0.3132 -0.2037
C 2.5492 0.7706 0.1768
C 1.3502 -0.1552 -1.4889
C 0.5271 0.0051 -0.3801
H 5.3517 0.6254 0.2318
C -5.3493 -1.1550 0.9190
H -3.7852 -1.6932 -1.7675
O 3.2078 1.6712 2.2167

Frequencies (harmonic, cm-1): 11, 37, 43, 70, 102, 121, 138, 199, 199, 272, 354, 390, 458, 469, 516, 539, 548, 567, 610, 636, 639, 661, 692, 716, 748, 750, 795, 878, 879, 928, 944, 976, 1001, 1021, 1048, 1063, 1106, 1121, 1136, 1183, 1231, 1261, 1301, 1352, 1397, 1407, 1424, 1447, 1468, 1477, 1483, 1485, 1526, 1572, 1613, 1720, 2290, 3050, 3122, 3167, 3252, 3264, 3268, 3289, 3642, 3675
Zero-point energy: 114.0 kcal/mol
Entropy at 298.15 K (vibrations below 60 cm^-1 counted as 60): 491.3 J/(mol K)
Rotational constants (GHz): 2.293, 0.198, 0.182